Fish of single atoms of K, K14, computed

Start (Å):
K (5.34, 1.26, 0.03); K (2.89, 2.51, 0.13); K (0.54, 3.72, -0.06); K (-1.81, 2.41, 0.05); K (-3.89, 0.53, 0.11); K (-5.95, -1.33, -0.05); K (-7.92, -2.69, -0.00); K (-7.98, 0.05, 0.01); K (-7.88, 2.87, 0.06); K (-6.03, 1.14, -0.02); K (-1.70, -2.33, -0.02); K (0.47, -3.74, -0.06); K (2.86, -2.41, 0.01); K (5.36, -1.19, -0.04)

Relaxed: K14
Energy released: 23.5 eV, ±2%

Heated to 2200 K, 1.5 ps at each temperature: K9, 2 K2 and K


Snake of single atoms of H, H12

Start (Å):
H -0.04 0.02 -0.00
H 0.66 1.04 0.02
H 1.70 1.72 -0.08
H 2.66 0.89 0.11
H 3.41 -0.17 0.09
H 3.86 -1.12 0.07
H 5.05 -1.60 -0.01
H 5.84 -0.62 -0.16
H 6.53 0.30 0.04
H 7.22 1.33 -0.03
H 8.36 1.48 -0.08
H 9.09 0.55 -0.08

Relaxed: 6 H2
Energy released: 1092 kJ/mol, ±2%